Effects of one substituent (computed, gas phase, 298.15 K, from a machine-learned potential, ±0.5 kcal/mol)

Bond dissociation enthalpy

substituent      molecule                            product                              bond dissociation enthalpy (kcal/mol)
H                acetamidobenzene (CC(=O)Nc1ccccc1)  CC(=O)Nc1c[c]ccc1 + [H]              112.6
hydroxymethyl    CC(=O)Nc1cccc(CO)c1                 CC(=O)Nc1c[c]cc(CO)c1 + [H]          112.6
isopropyl        CC(=O)Nc1cccc(C(C)C)c1              CC(=O)Nc1c[c]cc(C(C)C)c1 + [H]       112.6
methyl           CC(=O)Nc1cccc(C)c1                  CC(=O)Nc1c[c]cc(C)c1 + [H]           112.6
ethyl            CCc1cccc(NC(C)=O)c1                 CCc1c[c]cc(NC(C)=O)c1 + [H]          112.6
phenyl           CC(=O)Nc1cccc(-c2ccccc2)c1          CC(=O)Nc1c[c]cc(-c2ccccc2)c1 + [H]   112.7
methylthio       CSc1cccc(NC(C)=O)c1                 CSc1c[c]cc(NC(C)=O)c1 + [H]          112.7
acetamido        CC(=O)Nc1cccc(NC(C)=O)c1            CC(=O)Nc1c[c]cc(NC(C)=O)c1 + [H]     112.8
methoxy          COc1cccc(NC(C)=O)c1                 COc1c[c]cc(NC(C)=O)c1 + [H]          112.8
chloro           CC(=O)Nc1cccc(Cl)c1                 CC(=O)Nc1c[c]cc(Cl)c1 + [H]          112.8
methoxycarbonyl  COC(=O)c1cccc(NC(C)=O)c1            COC(=O)c1c[c]cc(NC(C)=O)c1 + [H]     112.9
ethynyl          C#Cc1cccc(NC(C)=O)c1                C#Cc1c[c]cc(NC(C)=O)c1 + [H]         112.9
cyclopropyl      CC(=O)Nc1cccc(C2CC2)c1              CC(=O)Nc1c[c]cc(C2CC2)c1 + [H]       112.9
carboxy          CC(=O)Nc1cccc(C(=O)O)c1             CC(=O)Nc1c[c]cc(C(=O)O)c1 + [H]      113.0
formyl           CC(=O)Nc1cccc(C=O)c1                CC(=O)Nc1c[c]cc(C=O)c1 + [H]         113.0
acetoxy          CC(=O)Nc1cccc(OC(C)=O)c1            CC(=O)Nc1c[c]cc(OC(C)=O)c1 + [H]     113.0
methylsulfonyl   CC(=O)Nc1cccc(S(C)(=O)=O)c1         CC(=O)Nc1c[c]cc(S(C)(=O)=O)c1 + [H]  113.1
fluoro           CC(=O)Nc1cccc(F)c1                  CC(=O)Nc1c[c]cc(F)c1 + [H]           113.2
trifluoromethyl  CC(=O)Nc1cccc(C(F)(F)F)c1           CC(=O)Nc1c[c]cc(C(F)(F)F)c1 + [H]    113.2
cyano            CC(=O)Nc1cccc(C#N)c1                CC(=O)Nc1c[c]cc(C#N)c1 + [H]         113.3

Proton affinity

substituent                molecule                         product                              proton affinity (kcal/mol)
fluoro                     OCNC(=S)NF                       OCNC(=[SH+])NF                       203.3
chloro                     OCNC(=S)NCl                      OCNC(=[SH+])NCl                      209.2
4-nitrophenyl              O=[N+]([O-])c1ccc(NC(=S)NCO)cc1  O=[N+]([O-])c1ccc(NC(=[SH+])NCO)cc1  213.3
H                          NC(=S)NCO                        NC(=[SH+])NCO                        213.6
methylsulfinyl             CS(=O)NC(=S)NCO                  CS(=O)NC(=[SH+])NCO                  214.5
4-(trifluoromethyl)phenyl  OCNC(=S)Nc1ccc(C(F)(F)F)cc1      OCNC(=[SH+])Nc1ccc(C(F)(F)F)cc1      216.6
2-thienyl                  OCNC(=S)Nc1cccs1                 OCNC(=[SH+])Nc1cccs1                 218.5
dimethylphosphino          CP(C)NC(=S)NCO                   CP(C)NC(=[SH+])NCO                   221.3